Calculated geometry of CO[C@@H]1CC[C@H](CC#N)C1=O, C8H11NO2 (gas phase, Å, at the energy minimum)

22
CO[C@@H]1CC[C@H](CC#N)C1=O
C 0.197 2.990 -0.076
O 0.808 1.777 0.335
C -0.047 0.953 1.111
C 0.787 -0.198 1.642
C 0.901 -1.158 0.450
C -0.503 -1.137 -0.154
C -0.623 -1.482 -1.633
C -0.248 -2.872 -1.886
N 0.061 -3.975 -2.048
C -1.015 0.271 0.135
O -1.984 0.779 -0.374
H -0.640 2.814 -0.751
H 0.967 3.563 -0.585
H -0.160 3.551 0.791
H -0.568 1.539 1.871
H 1.747 0.149 2.016
H 0.249 -0.682 2.460
H 1.620 -0.765 -0.271
H 1.219 -2.157 0.736
H -1.149 -1.809 0.421
H 0.026 -0.833 -2.221
H -1.646 -1.318 -1.970

Rotational constants (GHz): 2.149, 0.667, 0.595